Bonds broken and formed (computed, isolated molecules, 298.15 K, bond dissociation enthalpies in kJ/mol, from a machine-learned potential, ±1.8 kJ/mol):

C=CC(O)CCF + ammonia, N -> NC=CC(O)CCF + hydrogen, [H][H]: ΔH 48.2 kJ/mol
  broken: C-H in C=CC(O)CCF 466.7, N-H in ammonia, N 448.6
  formed: C-N in NC=CC(O)CCF 431.7, H-H in hydrogen, [H][H] 435.4

CN(C)N=O + hydrogen chloride, Cl -> CN(CCl)N=O + hydrogen, [H][H]: ΔH 64.5 kJ/mol
  broken: C-H in CN(C)N=O 375.3, Cl-H in hydrogen chloride, Cl 431.1
  formed: C-Cl in CN(CCl)N=O 306.5, H-H in hydrogen, [H][H] 435.4